# Bond dissociation enthalpies, computed (gas phase, 298.15 K, ±0.02 eV)

## CS(=O)(=O)CC(=O)C=Cc1ccc(Cl)cc1

bond	radicals formed	bond dissociation enthalpy (eV)
C-C	[CH]=CC(=O)CS(C)(=O)=O + Clc1cc[c]cc1	5.140
C-H	CS(=O)(=O)CC(=O)C=Cc1c[c]c(Cl)cc1 + hydrogen atom ([H])	4.974
C-H	CS(=O)(=O)CC(=O)C=Cc1[c]cc(Cl)cc1 + hydrogen atom ([H])	4.884
C-H	CS(=O)(=O)CC(=O)[C]=Cc1ccc(Cl)cc1 + hydrogen atom ([H])	4.708
C-H	[CH2]S(=O)(=O)CC(=O)C=Cc1ccc(Cl)cc1 + hydrogen atom ([H])	4.535
C-H	CS(=O)(=O)CC(=O)C=[C]c1ccc(Cl)cc1 + hydrogen atom ([H])	4.426
C-C	CS(=O)(=O)C[C]=O + [CH]=Cc1ccc(Cl)cc1	4.347
C-H	CS(=O)(=O)[CH]C(=O)C=Cc1ccc(Cl)cc1 + hydrogen atom ([H])	4.272
C-Cl	CS(=O)(=O)CC(=O)C=Cc1cc[c]cc1 + chlorine atom ([Cl])	4.208
C-C	[CH2]S(C)(=O)=O + O=[C]C=Cc1ccc(Cl)cc1	3.710
C-S	methyl radical ([CH3]) + O=C(C=Cc1ccc(Cl)cc1)C[S](=O)=O	3.203
C-S	C[S](=O)=O + [CH2]C(=O)C=Cc1ccc(Cl)cc1	2.814

## C#Cc1ccc(N)nn1

bond	radicals formed	bond dissociation enthalpy (eV)
C-C	[C]#C + Nc1cc[c]nn1	5.856
C-H	[C]#Cc1ccc(N)nn1 + hydrogen atom ([H])	5.692
C-H	C#Cc1[c]cc(N)nn1 + hydrogen atom ([H])	4.862
C-H	C#Cc1c[c]c(N)nn1 + hydrogen atom ([H])	4.802
C-N	C#Cc1cc[c]nn1 + amino radical ([NH2])	4.646
N-H	C#Cc1ccc([NH])nn1 + hydrogen atom ([H])	4.137

## CSCSCCCO

bond	radicals formed	bond dissociation enthalpy (eV)
O-H	CSCSCCC[O] + hydrogen atom ([H])	4.608
C-H	CSCSC[CH]CO + hydrogen atom ([H])	4.300
C-H	[CH2]SCSCCCO + hydrogen atom ([H])	4.191
C-O	[CH2]CCSCSC + hydroxyl radical ([OH])	4.164
C-H	CSCSCC[CH]O + hydrogen atom ([H])	4.141
C-H	CSCS[CH]CCO + hydrogen atom ([H])	4.033
C-H	CS[CH]SCCCO + hydrogen atom ([H])	3.960
C-C	[CH2]CSCSC + [CH2]O	3.783
C-C	[CH2]SCSC + [CH2]CO	3.680
C-S	CSC[S] + [CH2]CCO	3.314
C-S	methyl radical ([CH3]) + OCCCSC[S]	3.197
C-S	[CH2]SC + OCCC[S]	2.963
C-S	C[S] + [CH2]SCCCO	2.961